Bonds broken and formed (calculated, gas phase, 298.15 K, bond dissociation enthalpies in kcal/mol, ±0.5 kcal/mol)

CN(C)CCCCCC1CC1 + methane (C) → trimethylamine (CN(C)C) + CCCCCC1CC1: ΔH 3.6 kcal/mol
  broken: N-C in CN(C)CCCCCC1CC1 79.1, C-H in methane (C) 104.7
  formed: N-C in trimethylamine (CN(C)C) 78.8, C-H in CCCCCC1CC1 101.4